# Calculated conformers (isolated molecules, atoms numbered as in the SMILES, hydrogens last, ±0.004 eV)

## COC(=O)C[C@@]1(NO)[C@H](Cl)C[C@@H](F)C[C@@H]1Cl

conformer  shape                                                                                                                                                                                                                        energy above the lowest (eV)
1          C1-O2-C3-O4 3°; O2-C3-C5-C6 127°; C3-C5-C6-N7 47°; C5-C6-N7-O8 43°; C6-N7-O8-H23 -76°; C5 on C6 equatorial; N7 on C6 axial; Cl10 on C9 equatorial; F13 on C12 axial; Cl16 on C15 equatorial; hydrogen bond O8-H···O4 1.91 Å  0.000
2          C1-O2-C3-O4 -1°; O2-C3-C5-C6 60°; C3-C5-C6-N7 163°; C5-C6-N7-O8 35°; C6-N7-O8-H23 100°; C5 on C6 equatorial; N7 on C6 axial; Cl10 on C9 equatorial; F13 on C12 axial; Cl16 on C15 equatorial                                 0.027
3          C1-O2-C3-O4 2°; O2-C3-C5-C6 -161°; C3-C5-C6-N7 -62°; C5-C6-N7-O8 -55°; C6-N7-O8-H23 -117°; C5 on C6 axial; N7 on C6 equatorial; Cl10 on C9 axial; F13 on C12 equatorial; Cl16 on C15 axial; hydrogen bond N7-H···O4 2.18 Å   0.168
4          C1-O2-C3-O4 180°; O2-C3-C5-C6 -178°; C3-C5-C6-N7 176°; C5-C6-N7-O8 36°; C6-N7-O8-H23 102°; C5 on C6 equatorial; N7 on C6 axial; Cl10 on C9 equatorial; F13 on C12 axial; Cl16 on C15 equatorial                              0.215

## COC(=O)C[C@]1(NO)[C@@H](Cl)C[C@@H](F)C[C@@H]1Cl

conformer  shape                                                                                                                                                                                                                         energy above the lowest (eV)
1          C1-O2-C3-O4 1°; O2-C3-C5-C6 137°; C3-C5-C6-N7 49°; C5-C6-N7-O8 57°; C6-N7-O8-H23 134°; C5 on C6 equatorial; N7 on C6 axial; Cl10 on C9 equatorial; F13 on C12 equatorial; Cl16 on C15 axial; hydrogen bond N7-H···O4 2.11 Å   0.000
2          C1-O2-C3-O4 4°; O2-C3-C5-C6 120°; C3-C5-C6-N7 35°; C5-C6-N7-O8 61°; C6-N7-O8-H23 -100°; C5 on C6 equatorial; N7 on C6 axial; Cl10 on C9 equatorial; F13 on C12 equatorial; Cl16 on C15 axial; hydrogen bond O8-H···O4 1.92 Å  0.028
3          C1-O2-C3-O4 -4°; O2-C3-C5-C6 -58°; C3-C5-C6-N7 60°; C5-C6-N7-O8 54°; C6-N7-O8-H23 132°; C5 on C6 equatorial; N7 on C6 axial; Cl10 on C9 equatorial; F13 on C12 equatorial; Cl16 on C15 axial                                  0.052
4          C1-O2-C3-O4 -4°; O2-C3-C5-C6 -58°; C3-C5-C6-N7 180°; C5-C6-N7-O8 53°; C6-N7-O8-H23 131°; C5 on C6 equatorial; N7 on C6 axial; Cl10 on C9 equatorial; F13 on C12 equatorial; Cl16 on C15 axial                                 0.078
5          C1-O2-C3-O4 -6°; O2-C3-C5-C6 -114°; C3-C5-C6-N7 -40°; C5-C6-N7-O8 -58°; C6-N7-O8-H23 103°; C5 on C6 axial; N7 on C6 equatorial; Cl10 on C9 axial; F13 on C12 axial; Cl16 on C15 equatorial; hydrogen bond O8-H···O4 2.02 Å    0.086